# Calculated conformers (gas phase, atoms numbered as in the SMILES, hydrogens last, from a machine-learned potential, ±0.004 eV)

## C#Cc1cccc(C(=O)O)n1

{"conformer": "1", "shape": "C6-C7-C8-O9 0°; C7-C8-O10-H16 0°; hydrogen bond O10-H···N11 1.99 Å", "delta_e_ev": 0.000}
{"conformer": "2", "shape": "C6-C7-C8-O9 0°; C7-C8-O10-H16 180°", "delta_e_ev": 0.165}
{"conformer": "3", "shape": "C6-C7-C8-O9 -179°; C7-C8-O10-H16 -180°", "delta_e_ev": 0.227}

## CC(=O)N[C@H]1C[C@H]2CCS[C@H]2N1C(N)=O

{"conformer": "1", "shape": "C1-C2-N4-C5 178°; C2-N4-C5-C6 139°; C11-N12-C13-N14 175°; N12-C13-N14-H29 -20°; hydrogen bond N14-H···O3 2.00 Å", "delta_e_ev": 0.000}
{"conformer": "2", "shape": "C1-C2-N4-C5 175°; C2-N4-C5-C6 140°; C11-N12-C13-N14 175°; N12-C13-N14-H29 -20°; hydrogen bond N14-H···O3 2.00 Å", "delta_e_ev": 0.001}
{"conformer": "3", "shape": "C1-C2-N4-C5 172°; C2-N4-C5-C6 148°; C11-N12-C13-N14 178°; N12-C13-N14-H29 -28°; hydrogen bond N14-H···O3 1.98 Å", "delta_e_ev": 0.078}
{"conformer": "4", "shape": "C1-C2-N4-C5 -168°; C2-N4-C5-C6 -58°; C11-N12-C13-N14 19°; N12-C13-N14-H29 169°", "delta_e_ev": 0.089}
{"conformer": "5", "shape": "C1-C2-N4-C5 166°; C2-N4-C5-C6 61°; C11-N12-C13-N14 10°; N12-C13-N14-H29 168°; hydrogen bond N4-H···O15 2.08 Å", "delta_e_ev": 0.136}

## CC(=O)N[C@H]1C[C@@H]2CCS[C@H]2N1C(N)=O

{"conformer": "1", "shape": "C1-C2-N4-C5 -167°; C2-N4-C5-C6 -44°; C11-N12-C13-N14 19°; N12-C13-N14-H29 165°", "delta_e_ev": 0.000}
{"conformer": "2", "shape": "C1-C2-N4-C5 168°; C2-N4-C5-C6 78°; C11-N12-C13-N14 15°; N12-C13-N14-H29 18°", "delta_e_ev": 0.029}
{"conformer": "3", "shape": "C1-C2-N4-C5 165°; C2-N4-C5-C6 81°; C11-N12-C13-N14 15°; N12-C13-N14-H29 166°", "delta_e_ev": 0.029}
{"conformer": "4", "shape": "C1-C2-N4-C5 -174°; C2-N4-C5-C6 77°; C11-N12-C13-N14 -166°; N12-C13-N14-H29 -166°", "delta_e_ev": 0.070}